**Computed conformers (isolated molecules, atoms numbered as in the SMILES, hydrogens last, machine-learned potential, ±0.004 eV)**

**O/N=C\N1C[C@H](F)CN[C@]1(Br)/C=N/O**

conformer: shape | energy above the lowest (eV)
1: H15-O1-N2-C3 -178°; N2-C3-N4-C5 -54°; N9-C10-C12-N13 7°; C12-N13-O14-H24 179° | 0.000
2: H15-O1-N2-C3 178°; N2-C3-N4-C5 59°; N9-C10-C12-N13 -121°; C12-N13-O14-H24 -180° | 0.062
3: H15-O1-N2-C3 12°; N2-C3-N4-C5 84°; N9-C10-C12-N13 -113°; C12-N13-O14-H24 178° | 0.142
4: H15-O1-N2-C3 -177°; N2-C3-N4-C5 -23°; N9-C10-C12-N13 -22°; C12-N13-O14-H24 -179° | 0.153

**O/N=C/N1C[C@](S)(OC(F)(F)F)CCCN1**

1: H17-O1-N2-C3 177°; N2-C3-N4-C5 -150°; C5-C6-S7-H21 -46°; C5-C6-O8-C9 43°; C6-O8-C9-F10 163° | 0.000
2: H17-O1-N2-C3 177°; N2-C3-N4-C5 166°; C5-C6-S7-H21 -46°; C5-C6-O8-C9 -172°; C6-O8-C9-F10 78° | 0.023
3: H17-O1-N2-C3 -179°; N2-C3-N4-C5 -169°; C5-C6-S7-H21 165°; C5-C6-O8-C9 -167°; C6-O8-C9-F10 78° | 0.029
4: H17-O1-N2-C3 -178°; N2-C3-N4-C5 -169°; C5-C6-S7-H21 -51°; C5-C6-O8-C9 44°; C6-O8-C9-F10 -79° | 0.050
5: H17-O1-N2-C3 180°; N2-C3-N4-C5 149°; C5-C6-S7-H21 38°; C5-C6-O8-C9 -169°; C6-O8-C9-F10 79°; hydrogen bond N16-H···N2 2.16 Å | 0.083